Computed bond dissociation enthalpies (isolated molecules, 298.15 K, ±0.5 kcal/mol)

O=C(O)N1CCC(O)CC1:

bond: radicals formed | bond dissociation enthalpy (kcal/mol)
C-O: O=[C]N1CCC(O)CC1 + [OH] | 107.6
C-N: O=[C]O + OC1CC[N]CC1 | 97.6
C-O: O=C(O)N1CC[CH]CC1 + [OH] | 95.7
O-H: [O]C(=O)N1CCC(O)CC1 + [H] | 107.7
C-H: O=C(O)N1[CH]CC(O)CC1 + [H] | 94.0
C-H: O=C(O)N1C[CH]C(O)CC1 + [H] | 101.2
C-H: O=C(O)N1CC[C](O)CC1 + [H] | 94.2
O-H: [O]C1CCN(C(=O)O)CC1 + [H] | 106.3

O=C(O)N1CCC([N+](=O)[O-])CC1:

C-O: O=[C]N1CCC([N+](=O)[O-])CC1 + [OH] | 108.3
C-N: O=[C]O + O=[N+]([O-])C1CC[N]CC1 | 97.5
O-H: [O]C(=O)N1CCC([N+](=O)[O-])CC1 + [H] | 108.5
C-H: O=C(O)N1[CH]CC([N+](=O)[O-])CC1 + [H] | 94.5
C-H: O=C(O)N1C[CH]C([N+](=O)[O-])CC1 + [H] | 100.6
C-H: O=C(O)N1CC[C]([N+](=O)[O-])CC1 + [H] | 94.1
C-N: O=C(O)N1CC[CH]CC1 + O=[N+][O-] | 61.4

O=CC1CCN(C(=O)O)CC1:

C-C: [CH]=O + O=C(O)N1CC[CH]CC1 | 82.3
C-N: O=CC1CC[N]CC1 + O=[C]O | 97.7
C-O: O=[C]N1CCC(C=O)CC1 + [OH] | 107.9
C-H: O=[C]C1CCN(C(=O)O)CC1 + [H] | 89.5
C-H: O=C[C]1CCN(C(=O)O)CC1 + [H] | 86.8
C-H: O=CC1[CH]CN(C(=O)O)CC1 + [H] | 101.0
C-H: O=CC1C[CH]N(C(=O)O)CC1 + [H] | 93.8
O-H: [O]C(=O)N1CCC(C=O)CC1 + [H] | 108.2

O=CC1CCN(C(F)(F)F)CC1:

C-C: [CH]=O + FC(F)(F)N1CC[CH]CC1 | 82.4
C-N: O=CC1CC[N]CC1 + F[C](F)F | 97.5
C-F: O=CC1CCN([C](F)F)CC1 + [F] | 125.2
C-H: O=[C]C1CCN(C(F)(F)F)CC1 + [H] | 89.4
C-H: O=C[C]1CCN(C(F)(F)F)CC1 + [H] | 87.5
C-H: O=CC1[CH]CN(C(F)(F)F)CC1 + [H] | 101.0
C-H: O=CC1C[CH]N(C(F)(F)F)CC1 + [H] | 96.0

O=CC1CCN(C2CC2)CC1:

C-C: [CH]=O + [CH]1CCN(C2CC2)CC1 | 83.0
C-N: O=CC1CC[N]CC1 + [CH]1CC1 | 92.6
C-H: O=[C]C1CCN(C2CC2)CC1 + [H] | 89.2
C-H: O=C[C]1CCN(C2CC2)CC1 + [H] | 86.9
C-H: O=CC1[CH]CN(C2CC2)CC1 + [H] | 100.6
C-H: O=CC1C[CH]N(C2CC2)CC1 + [H] | 92.4
C-H: O=CC1CCN([C]2CC2)CC1 + [H] | 99.6
C-H: O=CC1CCN(C2[CH]C2)CC1 + [H] | 109.5

O=CC1CCN(C=O)CC1:

C-C: [CH]=O + O=CN1CC[CH]CC1 | 82.4
C-N: O=CC1CC[N]CC1 + [CH]=O | 95.1
C-H: O=[C]C1CCN(C=O)CC1 + [H] | 89.6
C-H: O=C[C]1CCN(C=O)CC1 + [H] | 87.1
C-H: O=CC1[CH]CN(C=O)CC1 + [H] | 101.1
C-H: O=CC1C[CH]N(C=O)CC1 + [H] | 93.5
C-H: O=[C]N1CCC(C=O)CC1 + [H] | 94.5